Conformers (computed, gas phase, atoms numbered as in the SMILES, hydrogens last, machine-learned potential, ±0.1 kcal/mol)

C=C[C@@H](S/C=C\C#CC)c1ccc(C)cc1:

conformer  shape                                                                       relative energy (kcal/mol)
1          C1-C2-C3-S4 116°; C2-C3-S4-C5 -60°; C3-S4-C5-C6 -173°; C2-C3-C10-C11 116°   0.00
2          C1-C2-C3-S4 117°; C2-C3-S4-C5 -60°; C3-S4-C5-C6 -177°; C2-C3-C10-C11 116°   0.02
3          C1-C2-C3-S4 -127°; C2-C3-S4-C5 -173°; C3-S4-C5-C6 171°; C2-C3-C10-C11 -72°  0.25
4          C1-C2-C3-S4 110°; C2-C3-S4-C5 172°; C3-S4-C5-C6 174°; C2-C3-C10-C11 -68°    0.46
5          C1-C2-C3-S4 -3°; C2-C3-S4-C5 74°; C3-S4-C5-C6 -169°; C2-C3-C10-C11 -24°     0.73

C=C[C@@H](S/C=C/C#CC)c1ccc([N+](=O)[O-])cc1:

conformer  shape                                                                                              relative energy (kcal/mol)
1          C1-C2-C3-S4 113°; C2-C3-S4-C5 -62°; C3-S4-C5-C6 -144°; C2-C3-C10-C11 116°; C12-C13-N14-O15 -1°     0.00
2          C1-C2-C3-S4 -127°; C2-C3-S4-C5 -170°; C3-S4-C5-C6 -141°; C2-C3-C10-C11 -72°; C12-C13-N14-O15 180°  0.32
3          C1-C2-C3-S4 111°; C2-C3-S4-C5 175°; C3-S4-C5-C6 140°; C2-C3-C10-C11 117°; C12-C13-N14-O15 -1°      0.40
4          C1-C2-C3-S4 5°; C2-C3-S4-C5 72°; C3-S4-C5-C6 138°; C2-C3-C10-C11 -31°; C12-C13-N14-O15 -178°       0.68
5          C1-C2-C3-S4 121°; C2-C3-S4-C5 72°; C3-S4-C5-C6 -138°; C2-C3-C10-C11 173°; C12-C13-N14-O15 0°       0.82